## Conformers, computed (isolated molecules, atoms numbered as in the SMILES, hydrogens last, ±0.4 kJ/mol)

### CO[C@@H]1O[C@@H](Cl)C[C@H]1C

conformer	shape	relative energy (kJ/mol)
1	C1-O2-C3-O4 -65°	0.0
2	C1-O2-C3-O4 -67°	2.9
3	C1-O2-C3-O4 -159°	13.5
4	C1-O2-C3-O4 63°	15.7

### CO[C@@H]1O[C@H](Cl)C[C@@H]1C

conformer	shape	relative energy (kJ/mol)
1	C1-O2-C3-O4 -61°	0.0
2	C1-O2-C3-O4 -63°	7.6
3	C1-O2-C3-O4 52°	20.2

### CO[C@@H]1O[C@@H](Cl)CC[C@H]1B(O)O

conformer	shape	relative energy (kJ/mol)
1	C1-O2-C3-O4 -67°; C8-C9-B10-O11 158°; C9-B10-O11-H23 -1°; C9-B10-O12-H24 -178°; O2 on C3 equatorial; Cl6 on C5 axial; B10 on C9 equatorial; hydrogen bond O11-H···O2 1.94 Å	0.0
2	C1-O2-C3-O4 61°; C8-C9-B10-O11 -33°; C9-B10-O11-H23 -179°; C9-B10-O12-H24 -1°; O2 on C3 equatorial; Cl6 on C5 axial; B10 on C9 equatorial; hydrogen bond O12-H···O2 1.96 Å	11.2
3	C1-O2-C3-O4 -65°; C8-C9-B10-O11 94°; C9-B10-O11-H23 -3°; C9-B10-O12-H24 177°; O2 on C3 axial; Cl6 on C5 equatorial; B10 on C9 axial; hydrogen bond O11-H···O4 2.05 Å	12.1
4	C1-O2-C3-O4 -71°; C8-C9-B10-O11 -102°; C9-B10-O11-H23 178°; C9-B10-O12-H24 -179°; O2 on C3 equatorial; Cl6 on C5 axial; B10 on C9 equatorial	25.4
5	C1-O2-C3-O4 -64°; C8-C9-B10-O11 -17°; C9-B10-O11-H23 -177°; C9-B10-O12-H24 179°; O2 on C3 axial; Cl6 on C5 equatorial; B10 on C9 axial	31.7

### CO[C@@H]1O[C@H](Cl)CC[C@@H]1B(O)O

conformer	shape	relative energy (kJ/mol)
1	C1-O2-C3-O4 -65°; C8-C9-B10-O11 28°; C9-B10-O11-H23 178°; C9-B10-O12-H24 5°; O2 on C3 equatorial; Cl6 on C5 equatorial; B10 on C9 axial; hydrogen bond O12-H···O2 1.92 Å	0.0
2	C1-O2-C3-O4 -62°; C8-C9-B10-O11 -5°; C9-B10-O11-H23 -5°; C9-B10-O12-H24 178°; O2 on C3 axial; Cl6 on C5 axial; B10 on C9 equatorial	4.1
3	C1-O2-C3-O4 -60°; C8-C9-B10-O11 84°; C9-B10-O11-H23 4°; C9-B10-O12-H24 -1°; O2 on C3 axial; Cl6 on C5 axial; B10 on C9 equatorial; hydrogen bond O12-H···O2 1.89 Å	6.8
4	C1-O2-C3-O4 -67°; C8-C9-B10-O11 88°; C9-B10-O11-H23 5°; C9-B10-O12-H24 -6°; O2 on C3 equatorial; Cl6 on C5 equatorial; B10 on C9 axial; hydrogen bond O12-H···O4 2.06 Å	17.5